Computed reaction energies (isolated molecules, 298.15 K, ±0.02 eV)

| reaction | type | ΔH (eV) |
| --- | --- | --- |
| N=C=NCN + chlorine, ClCl = N=C=NC(N)Cl + hydrogen chloride, Cl | chlorination of a saturated carbon | -1.309 |
| N=C=NCOC(F)(F)F + chlorine, ClCl = N=C=NC(Cl)OC(F)(F)F + hydrogen chloride, Cl | chlorination of a saturated carbon | -1.155 |